Calculated positions (Å) and forces (eV/Å, ±0.009), distorted molecules. Atoms in the order of the SMILES, hydrogens last

# C=C(CO/C=C/B(O)O)c1ccncc1

Energy above the relaxed shape: 2.433 eV

27
positions, forces
C -0.040 2.394 -1.636 -0.008 0.008 -0.021
C 0.274 1.512 -0.682 -0.022 -0.016 0.051
C 0.056 0.049 -0.935 0.210 -0.009 -0.158
O -1.121 -0.364 -0.238 0.427 -0.424 -0.414
C -1.475 -1.656 -0.393 -5.143 5.905 5.338
C -1.134 -2.681 -0.945 10.534 -1.455 -7.632
B -1.401 -4.057 -1.211 -2.153 -3.438 0.366
O -0.718 -4.926 -2.010 0.203 0.589 0.055
O -2.509 -4.543 -0.565 -0.540 -1.083 0.059
C 0.830 1.924 0.625 0.002 -0.005 -0.007
C 1.547 3.114 0.772 -0.008 -0.006 0.006
C 2.040 3.463 2.020 0.018 0.020 -0.001
N 1.883 2.721 3.120 -0.010 -0.014 -0.008
C 1.211 1.578 2.972 0.004 0.006 0.002
C 0.677 1.137 1.767 0.019 0.034 -0.002
H -0.438 2.062 -2.585 0.003 0.001 -0.002
H 0.073 3.458 -1.490 -0.002 0.006 -0.001
H 0.906 -0.545 -0.586 -0.004 0.045 -0.024
H -0.080 -0.130 -2.003 0.043 0.015 0.018
H -2.385 -1.838 0.168 -0.546 0.854 0.632
H 0.042 -2.368 -1.651 -2.995 -1.024 1.724
H -1.121 -5.796 -2.011 -0.054 0.065 0.066
H -2.950 -3.906 -0.004 0.040 -0.041 -0.055
H 1.742 3.753 -0.077 -0.002 0.002 0.005
H 2.599 4.382 2.143 -0.006 -0.012 0.001
H 1.088 0.981 3.867 0.002 -0.007 0.001
H 0.130 0.208 1.730 -0.017 -0.018 0.001

Bond to hydrogen, length, relaxed length, force on H away from its neighbour:
C1–H16 1.081 1.081 0.000
C1–H17 1.080 1.080 0.006
C3–H18 1.094 1.094 -0.035
C3–H19 1.091 1.091 -0.025
C5–H20 1.084 1.084 0.642
C6–H21 1.407 1.083 -3.596
O8–H22 0.959 0.959 -0.036
O9–H23 0.957 0.957 -0.078
C11–H24 1.080 1.080 -0.003
C12–H25 1.083 1.083 -0.013
C14–H26 1.083 1.083 0.004
C15–H27 1.079 1.079 0.024

# CS(=O)(=O)/C=C(\N)C1CC1

Energy above the relaxed shape: 0.303 eV

21
positions, forces
C 0.476 -3.170 0.345 0.148 -0.601 1.391
S -0.900 -2.090 0.309 -0.724 0.702 0.963
O -1.758 -2.412 1.435 0.767 0.095 -0.932
O -1.427 -2.126 -1.030 -0.172 -0.246 -0.254
C -0.233 -0.513 0.578 0.234 0.461 -3.791
C 0.141 0.358 -0.458 -0.743 -2.167 0.822
N 0.088 0.041 -1.797 1.262 2.003 1.374
C 0.677 1.684 -0.168 -0.894 1.055 0.737
C 0.363 2.418 1.102 -1.232 -0.507 -0.646
C -0.291 2.874 -0.198 0.645 0.325 -0.063
H 1.152 -2.953 -0.461 0.290 0.248 -0.252
H 0.062 -4.173 0.221 0.058 0.036 0.031
H 0.955 -3.089 1.355 -0.349 -0.061 -1.027
H -0.130 -0.250 1.559 0.297 0.683 2.264
H 0.112 0.837 -2.417 -0.119 -0.358 0.024
H -0.452 -0.734 -2.015 -1.157 -1.495 -0.736
H 1.631 1.871 -0.568 1.009 0.153 -0.571
H 1.094 3.034 1.558 0.630 0.416 0.106
H -0.285 1.915 1.806 -0.012 0.039 -0.042
H 0.081 3.815 -0.658 -0.377 -0.875 0.405
H -1.346 2.645 -0.370 0.438 0.092 0.198

Bond to hydrogen, length, relaxed length, force on H away from its neighbour:
C1–H11 1.074 1.087 0.422
C1–H12 1.092 1.088 -0.059
C1–H13 1.121 1.087 -1.079
C5–H14 1.021 1.078 2.382
N7–H15 1.009 1.004 -0.300
N7–H16 0.969 1.010 2.005
C8–H17 1.051 1.082 1.160
C9–H18 1.059 1.078 0.722
C9–H19 1.081 1.079 -0.038
C10–H20 1.112 1.078 -1.035
C10–H21 1.093 1.080 -0.473